Enthalpies of homolysis, calculated (gas phase, 298.15 K, some bonds left out, ±0.5 kcal/mol):

C#Cc1cc(OC(C)=O)on1

bond: radicals formed, enthalpy of homolysis (kcal/mol)
C-C: [C]#C + CC(=O)Oc1c[c]no1, 141.1
C-H: [C]#Cc1cc(OC(C)=O)on1 + hydrogen atom ([H]), 134.1
C-H: C#Cc1[c]c(OC(C)=O)on1 + hydrogen atom ([H]), 122.9
C-O: C#Cc1c[c]on1 + CC([O])=O, 105.4
C-H: C#Cc1cc(OC([CH2])=O)on1 + hydrogen atom ([H]), 98.2
C-C: C#Cc1cc(O[C]=O)on1 + methyl radical ([CH3]), 96.9
C-O: C#Cc1cc([O])on1 + acetyl radical (C[C]=O), 65.3

O=C1NC(Cc2ccccc2)C1CO

C-H: O=C1NC(Cc2cc[c]cc2)C1CO + hydrogen atom ([H]), 113.0
C-H: O=C1NC(Cc2c[c]ccc2)C1CO + hydrogen atom ([H]), 112.7
C-H: O=C1NC(Cc2[c]cccc2)C1CO + hydrogen atom ([H]), 112.6
N-H: O=C1[N]C(Cc2ccccc2)C1CO + hydrogen atom ([H]), 108.2
O-H: [O]CC1C(=O)NC1Cc1ccccc1 + hydrogen atom ([H]), 106.7
C-C: [CH2]C1NC(=O)C1CO + phenyl radical ([c]1ccccc1), 103.1
C-H: O=C1NC(Cc2ccccc2)[C]1CO + hydrogen atom ([H]), 100.3
C-H: O=C1N[C](Cc2ccccc2)C1CO + hydrogen atom ([H]), 97.9
C-H: O=C1NC(Cc2ccccc2)C1[CH]O + hydrogen atom ([H]), 95.1
C-O: [CH2]C1C(=O)NC1Cc1ccccc1 + hydroxyl radical ([OH]), 94.9
C-C: O=C1[CH]C(Cc2ccccc2)N1 + [CH2]O, 89.7
C-H: O=C1NC([CH]c2ccccc2)C1CO + hydrogen atom ([H]), 88.6
C-C: O=C1N[CH]C1CO + benzyl radical ([CH2]c1ccccc1), 79.0

COC(O)(S)CCN

N-H: COC(O)(S)CC[NH] + hydrogen atom ([H]), 100.9
C-H: COC(O)(S)[CH]CN + hydrogen atom ([H]), 99.8
C-O: CO[C](S)CCN + hydroxyl radical ([OH]), 99.5
C-H: [CH2]OC(O)(S)CCN + hydrogen atom ([H]), 98.0
C-H: COC(O)(S)C[CH]N + hydrogen atom ([H]), 93.9
C-C: CO[C](O)S + [CH2]CN, 90.7
C-N: [CH2]CC(O)(S)OC + amino radical ([NH2]), 90.5
S-H: COC(O)([S])CCN + hydrogen atom ([H]), 88.1
C-C: [CH2]C(O)(S)OC + [CH2]N, 87.9
C-O: methoxy radical (C[O]) + NCC[C](O)S, 86.5
C-S: CO[C](O)CCN + sulfanyl radical ([SH]), 71.1

C#Cc1cc(C)[nH]n1

C-C: [C]#C + Cc1c[c]n[nH]1, 143.4
C-H: [C]#Cc1cc(C)[nH]n1 + hydrogen atom ([H]), 130.5
C-H: C#Cc1[c]c(C)[nH]n1 + hydrogen atom ([H]), 121.2
C-C: C#Cc1c[c][nH]n1 + methyl radical ([CH3]), 111.6
N-H: C#CC1=N[N]C(C)=C1 + hydrogen atom ([H]), 101.5
C-H: C#Cc1cc([CH2])[nH]n1 + hydrogen atom ([H]), 90.0

C[N+]([O-])=CCO

C-H: C[N+]([O-])=[C]CO + hydrogen atom ([H]), 112.4
O-H: C[N+]([O-])=CC[O] + hydrogen atom ([H]), 107.7
C-C: [CH]=[N+](C)[O-] + [CH2]O, 105.9
C-H: [CH2][N+]([O-])=CCO + hydrogen atom ([H]), 95.4
C-O: [CH2]C=[N+](C)[O-] + hydroxyl radical ([OH]), 71.3
C-H: C[N+]([O-])=C[CH]O + hydrogen atom ([H]), 67.1

O=c1ccn(S)cc1

C-H: O=c1[c]cn(S)cc1 + hydrogen atom ([H]), 115.6
C-H: O=c1c[c]n(S)cc1 + hydrogen atom ([H]), 112.6
S-H: O=c1ccn([S])cc1 + hydrogen atom ([H]), 73.0
N-S: O=C1C=C[N]C=C1 + sulfanyl radical ([SH]), 51.9

O=C(Oc1cnc2ccccc2n1)c1ncccn1

C-H: O=C(Oc1cnc2ccc[c]c2n1)c1ncccn1 + hydrogen atom ([H]), 114.9
C-H: O=C(Oc1cnc2[c]cccc2n1)c1ncccn1 + hydrogen atom ([H]), 114.9
C-H: O=C(Oc1cnc2ccccc2n1)c1nc[c]cn1 + hydrogen atom ([H]), 114.8
C-H: O=C(Oc1cnc2c[c]ccc2n1)c1ncccn1 + hydrogen atom ([H]), 113.3
C-H: O=C(Oc1cnc2cc[c]cc2n1)c1ncccn1 + hydrogen atom ([H]), 113.1
C-H: O=C(Oc1[c]nc2ccccc2n1)c1ncccn1 + hydrogen atom ([H]), 107.5
C-H: O=C(Oc1cnc2ccccc2n1)c1n[c]ccn1 + hydrogen atom ([H]), 107.3
C-O: [O]C(=O)c1ncccn1 + [c]1cnc2ccccc2n1, 96.5
C-C: O=[C]Oc1cnc2ccccc2n1 + [c]1ncccn1, 96.0
C-O: O=[C]c1ncccn1 + [O]c1cnc2ccccc2n1, 77.7

COCC=CCC1CC1

C-H: COC[C]=CCC1CC1 + hydrogen atom ([H]), 109.6
C-H: COCC=CCC1[CH]C1 + hydrogen atom ([H]), 108.8
C-H: COCC=[C]CC1CC1 + hydrogen atom ([H]), 108.5
C-H: COCC=CC[C]1CC1 + hydrogen atom ([H]), 106.6
C-C: [CH]=CCOC + [CH2]C1CC1, 98.4
C-C: [CH2]OC + [CH]=CCC1CC1, 97.3
C-H: [CH2]OCC=CCC1CC1 + hydrogen atom ([H]), 96.2
C-C: [CH2]C=CCOC + [CH]1CC1, 84.1
C-O: methyl radical ([CH3]) + [O]CC=CCC1CC1, 83.7
C-H: COCC=C[CH]C1CC1 + hydrogen atom ([H]), 83.6
C-H: CO[CH]C=CCC1CC1 + hydrogen atom ([H]), 82.1
C-O: methoxy radical (C[O]) + [CH2]C=CCC1CC1, 70.5